# Bond lengths and angles of O=C(Nc1cn[nH]n1)Nc1occ2c1N[C@@H]1C[C@H](B(O)O)[C@]21S, computed (isolated molecules, atoms numbered as in the SMILES, hydrogens last)

| bond | length (Å) |
| --- | --- |
| O1=C2 | 1.211 |
| C2-N3 | 1.390 |
| N3-C4 | 1.405 |
| C4:C5 | 1.401 |
| C5:N6 | 1.331 |
| N6:N7 | 1.319 |
| N7:N8 | 1.321 |
| C2-N9 | 1.383 |
| N9-C10 | 1.389 |
| C10:O11 | 1.386 |
| O11:C12 | 1.359 |
| C12:C13 | 1.356 |
| C13:C14 | 1.422 |
| C14-N15 | 1.394 |
| N15-C16 | 1.465 |
| C16-C17 | 1.546 |
| C17-C18 | 1.553 |
| C18-B19 | 1.576 |
| B19-O20 | 1.366 |
| B19-O21 | 1.360 |
| C18-C22 | 1.566 |
| C22-S23 | 1.806 |
| N8:C4 | 1.333 |
| C14:C10 | 1.354 |
| C22-C16 | 1.570 |
| C22-C13 | 1.495 |
| N3-H24 | 1.008 |
| C5-H25 | 1.075 |
| N7-H26 | 1.008 |
| N9-H27 | 1.008 |
| C12-H28 | 1.075 |
| N15-H29 | 1.009 |
| C16-H30 | 1.087 |
| C17-H31 | 1.092 |
| C17-H32 | 1.087 |
| C18-H33 | 1.092 |
| O20-H34 | 0.967 |
| O21-H35 | 0.960 |
| S23-H36 | 1.339 |

| angle | value (degrees) |
| --- | --- |
| O1-C2-N3 | 122.0 |
| O1-C2-N9 | 122.4 |
| N3-C2-N9 | 115.7 |
| C2-N3-C4 | 122.1 |
| N3-C4-C5 | 129.5 |
| N3-C4-N8 | 122.0 |
| C5-C4-N8 | 108.5 |
| C4-C5-N6 | 108.6 |
| C5-N6-N7 | 103.2 |
| N6-N7-N8 | 116.6 |
| N7-N8-C4 | 103.1 |
| C2-N9-C10 | 123.2 |
| N9-C10-O11 | 117.8 |
| N9-C10-C14 | 133.5 |